## Conformers (computed, isolated molecules, atoms numbered as in the SMILES, hydrogens last, ±0.1 kcal/mol)

### CC[C@H]1O[C@H]1C(=O)OC

{"conformer": "1", "shape": "C1-C2-C3-O4 -156°; O4-C5-C6-O7 16°; C5-C6-O8-C9 -178°", "energy_above_the_lowest_kcal_per_mol": 0.00}
{"conformer": "2", "shape": "C1-C2-C3-O4 75°; O4-C5-C6-O7 17°; C5-C6-O8-C9 -178°", "energy_above_the_lowest_kcal_per_mol": 0.03}
{"conformer": "3", "shape": "C1-C2-C3-O4 -157°; O4-C5-C6-O7 -176°; C5-C6-O8-C9 179°", "energy_above_the_lowest_kcal_per_mol": 0.58}
{"conformer": "4", "shape": "C1-C2-C3-O4 78°; O4-C5-C6-O7 -174°; C5-C6-O8-C9 179°", "energy_above_the_lowest_kcal_per_mol": 0.61}

### COC(=O)[C@H]1CCC[C@@H](C(N)=O)C1

{"conformer": "1", "shape": "C1-O2-C3-O4 -1°; O2-C3-C5-C6 163°; C8-C9-C10-N11 -114°; C9-C10-N11-H25 -180°; C3 on C5 equatorial; C10 on C9 equatorial", "energy_above_the_lowest_kcal_per_mol": 0.00}
{"conformer": "2", "shape": "C1-O2-C3-O4 1°; O2-C3-C5-C6 -57°; C8-C9-C10-N11 -119°; C9-C10-N11-H25 -179°; C3 on C5 equatorial; C10 on C9 equatorial", "energy_above_the_lowest_kcal_per_mol": 0.51}
{"conformer": "3", "shape": "C1-O2-C3-O4 0°; O2-C3-C5-C6 -69°; C8-C9-C10-N11 -120°; C9-C10-N11-H25 0°; C3 on C5 equatorial; C10 on C9 equatorial", "energy_above_the_lowest_kcal_per_mol": 0.53}
{"conformer": "4", "shape": "C1-O2-C3-O4 1°; O2-C3-C5-C6 73°; C8-C9-C10-N11 150°; C9-C10-N11-H25 -178°; hydrogen bond N11-H···O4 2.01 Å", "energy_above_the_lowest_kcal_per_mol": 3.74}